Geometry (calculated, isolated molecules, Å, at the energy minimum):

20
C7H7F3N2O
H -1.216 -1.586 -0.987
C 0.110 -0.744 1.258
C -0.892 -0.667 -1.462
F 0.256 -0.649 -4.043
H 0.242 -1.649 0.684
O 0.485 -0.963 -1.854
N -0.118 1.610 2.749
N -1.030 0.421 -0.582
C -0.565 1.534 1.501
C 0.921 -0.306 -2.931
F 2.198 -0.580 -3.112
F 0.787 1.026 -2.816
H -1.020 2.432 1.095
C 0.565 -0.675 2.570
H 0.788 0.593 4.293
H -1.015 1.329 -1.015
C 0.434 0.511 3.275
H -1.477 -0.489 -2.360
H 1.032 -1.533 3.030
C -0.485 0.386 0.706

Structure: FC(F)(F)OCNc1cccnc1